## Conformers, computed (isolated molecules, atoms numbered as in the SMILES, hydrogens last, from a machine-learned potential, ±0.4 kJ/mol)

### C#CCCC(=O)SCc1cccs1

conformer: shape | ΔE (kJ/mol)
1: C2-C3-C4-C5 -58°; C3-C4-C5-O6 -56°; C4-C5-S7-C8 -170°; C5-S7-C8-C9 80°; S7-C8-C9-C10 -95° | 0.00
2: C2-C3-C4-C5 -179°; C3-C4-C5-O6 15°; C4-C5-S7-C8 -177°; C5-S7-C8-C9 172°; S7-C8-C9-C10 100° | 4.50
3: C2-C3-C4-C5 -177°; C3-C4-C5-O6 24°; C4-C5-S7-C8 -177°; C5-S7-C8-C9 -148°; S7-C8-C9-C10 -105° | 4.75
4: C2-C3-C4-C5 68°; C3-C4-C5-O6 42°; C4-C5-S7-C8 -178°; C5-S7-C8-C9 177°; S7-C8-C9-C10 104° | 5.10

### N#C[SiH2]CCF

1: C2-Si3-C4-C5 -58°; Si3-C4-C5-F6 -178° | 0.00
2: C2-Si3-C4-C5 164°; Si3-C4-C5-F6 47° | 0.02
3: C2-Si3-C4-C5 -81°; Si3-C4-C5-F6 50° | 3.99

### CC(=O)N[C@H]1CCC[C@H]2CC[C@H]2CN1C

1: C1-C2-N4-C5 177°; C2-N4-C5-C6 136° | 0.00
2: C1-C2-N4-C5 -179°; C2-N4-C5-C6 135° | 0.02
3: C1-C2-N4-C5 178°; C2-N4-C5-C6 96° | 3.86
4: C1-C2-N4-C5 171°; C2-N4-C5-C6 68° | 6.39
5: C1-C2-N4-C5 -176°; C2-N4-C5-C6 -60° | 10.19

### CC(=O)N[C@H]1CCC[C@H]2CC[C@@H]2CN1C

1: C1-C2-N4-C5 -176°; C2-N4-C5-C6 128° | 0.00
2: C1-C2-N4-C5 170°; C2-N4-C5-C6 69° | 6.69
3: C1-C2-N4-C5 -179°; C2-N4-C5-C6 -51° | 9.11
4: C1-C2-N4-C5 -176°; C2-N4-C5-C6 80° | 11.23

### CC(=O)N[C@H]1CCC[C@@H]2CC[C@H]2CN1C

1: C1-C2-N4-C5 -178°; C2-N4-C5-C6 145° | 0.00
2: C1-C2-N4-C5 -177°; C2-N4-C5-C6 132° | 2.83
3: C1-C2-N4-C5 -178°; C2-N4-C5-C6 124° | 5.97
4: C1-C2-N4-C5 -176°; C2-N4-C5-C6 81° | 7.09
5: C1-C2-N4-C5 -15°; C2-N4-C5-C6 162° | 12.86

### CC(=O)N[C@H]1CCC[C@@H]2CC[C@@H]2CN1C

1: C1-C2-N4-C5 -178°; C2-N4-C5-C6 135° | 0.00
2: C1-C2-N4-C5 168°; C2-N4-C5-C6 67° | 9.27
3: C1-C2-N4-C5 169°; C2-N4-C5-C6 69° | 11.55
4: C1-C2-N4-C5 177°; C2-N4-C5-C6 -44° | 11.66